# Reaction enthalpies from bond strengths, calculated (isolated molecules, 298.15 K, bond dissociation enthalpies in kJ/mol, machine-learned potential, ±1.8 kJ/mol)

COCBr + OO → OCBr + COO
Broken: C-O in COCBr 364.9, O-O in OO 209.5
Formed: C-O in OCBr 397.4, O-O in COO 184.3
ΔH = 574.4 - 581.7 = -7.3 kJ/mol